Computed positions (Å) and forces (meV/Å, ±9), a distorted molecule. Atoms in the order of the SMILES, hydrogens last

# COCC[C@](N)(O)c1ccccc1

Energy above the relaxed shape: 1829 meV

C1: at (1.261, -0.420, 4.147); force (175, -1843, -3845)
O2: at (1.063, 0.056, 2.729); force (-1777, -726, 1844)
C3: at (-0.344, -0.233, 2.353); force (2898, -3497, -863)
C4: at (-0.594, 0.280, 0.961); force (-481, -393, 1254)
C5: at (0.349, -0.169, -0.120); force (2651, -872, 2503)
N6: at (0.509, -1.619, -0.062); force (-1584, 528, 6875)
O7: at (1.624, 0.500, 0.114); force (-126, -33, 103)
C8: at (-0.106, 0.206, -1.432); force (-1106, 606, -2889)
C9: at (0.412, 1.307, -2.123); force (-1552, 440, -1581)
C10: at (-0.118, 1.723, -3.394); force (-1007, -4584, 3144)
C11: at (-1.137, 0.874, -3.901); force (784, 4648, -4050)
C12: at (-1.706, -0.114, -3.248); force (45, -2552, 2089)
C13: at (-1.137, -0.506, -2.050); force (-51, 383, 600)
H14: at (2.282, -0.183, 4.290); force (858, 199, 715)
H15: at (1.132, -1.557, 4.097); force (42, 1552, 487)
H16: at (0.589, 0.057, 4.800); force (-765, 537, 814)
H17: at (-0.470, -1.429, 2.383); force (159, 2462, 12)
H18: at (-0.982, 0.171, 3.073); force (-1094, 804, 1028)
H19: at (-0.620, 1.335, 1.065); force (166, 1185, -488)
H20: at (-1.591, -0.036, 0.759); force (-890, -258, -546)
H21: at (1.043, -1.924, -0.758); force (2864, -1441, -3553)
H22: at (1.020, -1.928, 0.922); force (-1662, 1223, -3443)
H23: at (1.850, 0.429, 1.065); force (-489, -102, -724)
H24: at (1.132, 1.874, -1.628); force (1228, 819, 505)
H25: at (0.285, 2.475, -3.947); force (959, 2013, -1286)
H26: at (-1.540, 1.142, -4.920); force (442, -260, 1110)
H27: at (-2.490, -0.736, -3.607); force (-526, -57, -595)
H28: at (-1.574, -1.351, -1.593); force (-163, -782, 778)